Computed effects of one substituent (isolated molecules, 298.15 K, machine-learned potential, ±2 kJ/mol):

**Bond dissociation enthalpy**

{"substituent": "ethynyl", "molecule": "C#Cc1cncc(C)c1", "product": "C#Cc1cn[c]c(C)c1 + [H]", "bond_dissociation_enthalpy_kj_per_mol": 448}
{"substituent": "dimethylamino", "molecule": "Cc1cncc(N(C)C)c1", "product": "Cc1[c]ncc(N(C)C)c1 + [H]", "bond_dissociation_enthalpy_kj_per_mol": 451}
{"substituent": "acetyl", "molecule": "CC(=O)c1cncc(C)c1", "product": "CC(=O)c1cn[c]c(C)c1 + [H]", "bond_dissociation_enthalpy_kj_per_mol": 448}
{"substituent": "amino", "molecule": "Cc1cncc(N)c1", "product": "Cc1[c]ncc(N)c1 + [H]", "bond_dissociation_enthalpy_kj_per_mol": 451}
{"substituent": "benzyl", "molecule": "Cc1cncc(Cc2ccccc2)c1", "product": "Cc1[c]ncc(Cc2ccccc2)c1 + [H]", "bond_dissociation_enthalpy_kj_per_mol": 447}

**Deprotonation enthalpy**

{"substituent": "trifluoromethyl", "molecule": "NC(=O)CNC(=O)C(N)C(F)(F)F", "product": "[NH-]C(C(=O)NCC(N)=O)C(F)(F)F", "deprotonation_enthalpy_kj_per_mol": 1482}
{"substituent": "dimethylamino", "molecule": "CN(C)C(N)C(=O)NCC(N)=O", "product": "CN(C)C([NH-])C(=O)NCC(N)=O", "deprotonation_enthalpy_kj_per_mol": 1536}
{"substituent": "phenyl", "molecule": "NC(=O)CNC(=O)C(N)c1ccccc1", "product": "[NH-]C(C(=O)NCC(N)=O)c1ccccc1", "deprotonation_enthalpy_kj_per_mol": 1533}
{"substituent": "methylthio", "molecule": "CSC(N)C(=O)NCC(N)=O", "product": "CSC([NH-])C(=O)NCC(N)=O", "deprotonation_enthalpy_kj_per_mol": 1487}
{"substituent": "amino", "molecule": "NC(=O)CNC(=O)C(N)N", "product": "[NH-]C(N)C(=O)NCC(N)=O", "deprotonation_enthalpy_kj_per_mol": 1533}

**Imine formation with methylamine with CN**

{"substituent": "4-fluorophenyl", "molecule": "CC(=O)CC(O)c1ccc(F)cc1", "product": "CN=C(C)CC(O)c1ccc(F)cc1 + O", "reaction_enthalpy_kj_per_mol": -7}
{"substituent": "2-furyl", "molecule": "CC(=O)CC(O)c1ccco1", "product": "CN=C(C)CC(O)c1ccco1 + O", "reaction_enthalpy_kj_per_mol": -6}
{"substituent": "methylsulfonyl", "molecule": "CC(=O)CC(O)S(C)(=O)=O", "product": "CN=C(C)CC(O)S(C)(=O)=O + O", "reaction_enthalpy_kj_per_mol": -10}
{"substituent": "chloromethyl", "molecule": "CC(=O)CC(O)CCl", "product": "CN=C(C)CC(O)CCl + O", "reaction_enthalpy_kj_per_mol": -7}
{"substituent": "fluoro", "molecule": "CC(=O)CC(O)F", "product": "CN=C(C)CC(O)F + O", "reaction_enthalpy_kj_per_mol": -8}